## Geometry (calculated, gas phase, Å, at the energy minimum)

25
C8H14O2S
C -2.44 0.53 0.16
H 0.05 1.68 -0.09
H -2.65 1.57 0.42
C -0.06 1.07 0.80
C 2.44 1.57 1.02
C -2.06 0.22 -1.31
H 2.08 -2.65 -1.21
H -1.08 -0.69 1.49
H 2.63 1.61 -0.05
C -1.05 -0.80 -0.75
H 1.24 -2.10 0.27
H -0.42 1.73 1.60
H 2.16 2.57 1.35
H -2.83 -0.15 -1.97
O 1.32 0.10 -1.59
H 0.45 -3.28 -0.84
H 3.33 1.23 1.54
H -1.55 1.06 -1.77
C 1.12 -2.42 -0.76
O 1.48 -0.48 1.76
C -1.08 -0.04 0.61
C 1.31 0.60 1.24
H -3.27 -0.09 0.49
S 0.42 -1.08 -1.74
H -1.52 -1.78 -0.64
SMILES: CC(=O)C[C@H]1CC[C@H]1[S@](C)=O

25
C8H14O2S
S -1.21 0.20 -1.29
H -1.15 1.99 -2.89
H 1.71 0.12 -1.19
H 0.82 -1.27 0.63
C 0.33 -0.66 1.39
O -0.67 -1.19 -1.36
O -2.01 -0.40 1.69
C 1.84 1.26 0.68
H -2.25 -2.91 1.95
H 2.65 0.64 1.05
H -1.09 -3.03 0.60
C 1.48 1.11 -0.82
H -0.11 1.39 1.82
H 0.87 -0.83 2.33
H -0.39 2.23 -0.44
C -0.01 1.20 -0.41
C -0.89 0.93 -2.90
C -1.08 -1.17 1.58
H 1.85 1.86 -1.51
H -1.52 0.40 -3.62
H 2.02 2.30 0.94
H 0.16 0.78 -3.15
C 0.40 0.82 1.05
H -0.50 -3.12 2.27
C -1.25 -2.66 1.62
SMILES: CC(=O)C[C@H]1CC[C@H]1[S@@](C)=O

25
C8H14O2S
C -0.16 0.47 2.08
C 0.49 -2.67 1.70
C -0.68 0.17 -2.26
C -0.90 1.29 -1.26
H 0.87 0.43 2.42
H 1.46 0.23 -2.36
C -0.08 1.04 -0.01
H -1.97 1.30 -1.01
H -0.63 2.25 -1.69
H 1.21 -3.49 1.68
C -0.46 1.77 1.30
H -0.84 0.19 2.88
C -0.30 -0.29 0.74
H -1.28 -0.72 0.56
S 0.94 -1.55 0.37
H -1.52 2.02 1.32
C 0.61 0.19 -3.04
H 0.57 -2.13 2.65
O -1.49 -0.72 -2.38
H 0.12 2.65 1.57
O 2.25 -0.95 0.73
H 0.99 1.16 -0.20
H 0.67 -0.69 -3.67
H -0.51 -3.04 1.53
H 0.65 1.09 -3.66
SMILES: CC(=O)C[C@H]1CC[C@@H]1[S@](C)=O

23
C7H14OSi
C -0.42 1.03 0.51
C -2.93 1.03 1.03
C 2.29 -0.59 -1.05
H 2.63 -0.29 -2.04
H -2.79 1.92 1.64
H 2.92 -1.41 -0.70
H 0.94 -1.99 1.46
H -1.23 -2.08 0.46
H -0.28 2.06 0.85
C -1.84 0.91 -0.00
C 2.10 0.62 -0.11
H 0.27 -0.99 -1.99
H 2.71 1.50 -0.28
C 0.62 0.67 -0.53
Si 0.22 -2.14 0.17
H -3.90 1.07 0.54
H -0.32 0.41 1.41
H -2.90 0.17 1.69
O -2.08 0.72 -1.18
H 2.20 0.32 0.94
H 0.50 1.32 -1.40
C 0.74 -0.80 -1.02
H 0.54 -3.46 -0.39
SMILES: CC(=O)C[C@H]1CC[C@H]1[SiH3]

23
C7H14OSi
H 0.18 1.72 -3.49
O -1.09 -0.60 -1.80
C -0.45 0.42 -1.90
H 1.61 0.76 -1.54
C -0.73 1.45 -2.97
H -1.26 -2.75 0.63
H -2.23 -1.71 2.55
C 0.80 -0.26 0.18
H -1.47 1.06 -3.66
H 0.55 1.75 -0.56
H -0.66 0.75 1.43
H -2.86 -0.96 0.37
H 0.96 -1.64 2.45
C 1.84 -0.00 1.29
H 2.81 -0.49 1.21
C -0.30 -0.27 1.28
H 1.99 1.07 1.44
H -1.12 2.35 -2.50
Si -1.74 -1.47 1.17
C 0.82 -0.57 2.31
H 0.92 -1.26 -0.22
H 0.75 -0.09 3.28
C 0.69 0.73 -0.95
SMILES: CC(=O)C[C@H]1CC[C@@H]1[SiH3]

32
C10H20OSi
C -1.39 2.66 1.44
H -3.00 -0.10 0.61
O 0.02 -1.06 -2.21
H 0.65 2.63 -1.13
H 2.88 -2.31 -2.67
H 1.21 0.59 1.00
C 0.53 -1.71 2.05
H -0.63 -1.72 0.21
H -2.10 3.38 1.05
H 0.26 0.19 3.26
Si -1.01 1.33 0.17
H 1.59 -1.70 2.31
H -0.98 2.91 -1.73
H 1.95 -1.30 -3.82
H -1.21 -0.49 2.55
H 2.38 -1.31 -0.11
H -3.33 1.09 -0.65
C 0.20 0.15 0.98
C -0.14 -0.37 2.41
C 0.34 -1.35 0.56
H -0.14 1.42 -2.15
C 2.30 -1.40 -2.79
C -0.30 2.14 -1.35
H -2.37 -0.35 -1.02
C 1.42 -1.75 -0.41
H 2.96 -0.56 -2.56
H -0.49 3.20 1.72
H 1.57 -2.83 -0.40
H 0.08 -2.63 2.42
C 1.13 -1.37 -1.84
C -2.58 0.40 -0.26
H -1.82 2.23 2.35
SMILES: CC(=O)C[C@H]1CC[C@@H]1[Si](C)(C)C